Enthalpies of isomers, calculated (isolated molecules, 298.15 K, ±0.8 kJ/mol)

C5H11NO2S

{"isomer": "C[S@](=O)C[C@H](N)[C@H]1CO1", "delta_h_relative_to_the_lowest_isomer_listed_kj_per_mol": 0}
{"isomer": "C[S@](=O)C[C@@H](N)[C@H]1CO1", "delta_h_relative_to_the_lowest_isomer_listed_kj_per_mol": 4}
{"isomer": "C[S@](=O)C[C@H](N)[C@@H]1CO1", "delta_h_relative_to_the_lowest_isomer_listed_kj_per_mol": 3}
{"isomer": "C[S@](=O)C[C@@H](N)[C@@H]1CO1", "delta_h_relative_to_the_lowest_isomer_listed_kj_per_mol": 2}

C4H7F3O2Si

{"isomer": "FC(F)(F)O/C=C/OC[SiH3]", "delta_h_relative_to_the_lowest_isomer_listed_kj_per_mol": 0}
{"isomer": "FC(F)(F)O/C=C\\OC[SiH3]", "delta_h_relative_to_the_lowest_isomer_listed_kj_per_mol": 1}